One bond to hydrogen stretched or pressed, computed positions (Å) and forces (kcal/mol/Å, ±0.2). Atoms in the order of the SMILES, hydrogens last

molecule                       bond    relaxed length (Å)  length (Å)  force on H, away from its neighbour (kcal/mol/Å)  energy above the relaxed shape (kcal/mol)
CN(C)/C=C\C(=O)OCC1CCC1        C3–H17  1.087               1.414       -104.9                                            23.3
CO[C@@](C)(O)Cc1ccc(C)cc1      C1–H14  1.086               1.000       85.5                                              3.4
CP(C)[C@@H]1CC[C@H]1OC(F)(F)F  C6–H23  1.089               1.306       -91.5                                             12.2
FC(F)(F)O/C=C/C=N/C1CCC1       C6–H14  1.080               1.403       -111.1                                            24.1

CN(C)/C=C\C(=O)OCC1CCC1

C1: at (-3.602, 1.583, -3.092); force (-0.3, 0.1, -1.8)
N2: at (-2.422, 0.989, -2.508); force (6.3, -6.9, -0.6)
C3: at (-2.065, -0.333, -2.974); force (83.1, -7.6, 9.2)
C4: at (-1.741, 1.652, -1.552); force (1.2, 0.9, 3.6)
C5: at (-0.817, 1.214, -0.653); force (-0.7, 1.5, -1.6)
C6: at (-0.596, -0.151, -0.209); force (-0.4, -2.4, 0.7)
O7: at (-1.311, -1.114, -0.396); force (-0.4, 0.5, 1.8)
O8: at (0.522, -0.224, 0.554); force (0.0, 0.4, 0.0)
C9: at (0.771, -1.503, 1.146); force (-0.4, 0.2, 0.3)
C10: at (1.929, -1.363, 2.097); force (0.1, -0.8, 0.3)
C11: at (3.252, -0.728, 1.612); force (0.3, -0.2, 0.1)
C12: at (3.394, -0.083, 3.009); force (-0.4, -0.5, -0.2)
C13: at (1.875, -0.288, 3.206); force (0.3, -0.5, 0.2)
H14: at (-3.659, 2.634, -2.815); force (0.5, -0.5, -0.1)
H15: at (-3.566, 1.504, -4.179); force (0.2, 0.1, -0.2)
H16: at (-4.511, 1.088, -2.743); force (0.2, 0.1, 0.1)
H17: at (-0.672, -0.518, -2.820); force (-103.1, 14.8, -12.8)
H18: at (-2.570, -1.125, -2.426); force (8.4, -0.8, 2.2)
H19: at (-2.320, -0.394, -4.032); force (4.9, 0.0, -0.2)
H20: at (-1.954, 2.716, -1.549); force (0.0, 0.0, -0.1)
H21: at (-0.273, 1.975, -0.114); force (-0.1, -0.2, -0.2)
H22: at (0.989, -2.225, 0.356); force (0.0, 0.0, -0.1)
H23: at (-0.129, -1.837, 1.663); force (0.2, 0.0, -0.2)
H24: at (2.125, -2.344, 2.537); force (0.0, 0.6, -0.2)
H25: at (4.042, -1.394, 1.269); force (-0.2, 0.2, 0.1)
H26: at (3.053, 0.024, 0.851); force (0.1, 0.1, -0.2)
H27: at (3.780, 0.931, 3.063); force (0.2, 0.4, -0.1)
H28: at (3.967, -0.720, 3.680); force (0.1, 0.0, 0.1)
H29: at (1.315, 0.579, 2.863); force (-0.3, 0.4, 0.0)
H30: at (1.518, -0.589, 4.189); force (0.1, 0.1, -0.1)

CO[C@@](C)(O)Cc1ccc(C)cc1

C1: at (-2.162, -1.489, -2.193); force (-48.7, 43.9, 46.9)
O2: at (-1.368, -0.415, -1.722); force (-0.6, 1.2, 1.6)
C3: at (-1.915, 0.311, -0.639); force (-0.1, 0.0, -0.1)
C4: at (-3.265, 0.916, -0.973); force (0.5, -0.2, 0.1)
O5: at (-2.124, -0.527, 0.472); force (-0.7, 0.5, -0.5)
C6: at (-0.878, 1.396, -0.329); force (0.2, 0.4, -0.1)
C7: at (0.403, 0.838, 0.226); force (-0.3, 0.0, 0.2)
C8: at (1.387, 0.302, -0.608); force (0.4, -0.1, -0.3)
C9: at (2.548, -0.244, -0.076); force (-0.9, 0.5, -0.2)
C10: at (2.763, -0.281, 1.302); force (0.9, -0.6, -0.1)
C11: at (4.005, -0.905, 1.873); force (0.1, -0.5, 0.8)
C12: at (1.785, 0.256, 2.133); force (-0.8, 0.7, -0.1)
C13: at (0.621, 0.807, 1.602); force (0.5, -0.2, 1.0)
H14: at (-1.573, -2.034, -2.790); force (50.8, -46.4, -50.8)
H15: at (-3.016, -1.131, -2.774); force (-0.7, 0.6, 1.4)
H16: at (-2.518, -2.107, -1.371); force (-1.3, 0.5, 1.3)
H17: at (-3.188, 1.523, -1.872); force (0.0, 0.0, -0.3)
H18: at (-3.599, 1.538, -0.146); force (0.0, 0.1, 0.1)
H19: at (-4.005, 0.135, -1.127); force (0.0, 0.0, -0.1)
H20: at (-1.257, -0.797, 0.793); force (0.6, -0.3, 0.2)
H21: at (-0.691, 1.949, -1.249); force (-0.1, -0.2, 0.2)
H22: at (-1.322, 2.079, 0.395); force (0.0, 0.0, -0.1)
H23: at (1.232, 0.310, -1.678); force (0.1, 0.0, 0.1)
H24: at (3.299, -0.648, -0.742); force (0.3, -0.2, -0.1)
H25: at (3.841, -1.962, 2.093); force (0.2, 0.7, -0.2)
H26: at (4.299, -0.417, 2.802); force (-0.1, -0.2, -0.5)
H27: at (4.837, -0.839, 1.174); force (-0.2, 0.1, 0.0)
H28: at (1.934, 0.253, 3.206); force (-0.1, -0.1, 0.0)
H29: at (-0.123, 1.227, 2.268); force (0.1, -0.1, -0.2)

CP(C)[C@@H]1CC[C@H]1OC(F)(F)F

C1: at (1.171, 1.535, 2.453); force (0.4, 0.2, 0.3)
P2: at (1.376, 0.119, 1.302); force (-0.2, -0.3, -0.2)
C3: at (2.366, 0.934, -0.013); force (0.1, -0.1, -0.4)
C4: at (-0.273, 0.187, 0.500); force (0.2, 0.2, 0.3)
C5: at (-1.507, -0.376, 1.256); force (-2.0, 2.6, -1.5)
C6: at (-2.037, -0.908, -0.096); force (-43.9, 55.6, -35.1)
C7: at (-0.593, -0.821, -0.605); force (-3.1, 4.6, -3.0)
O8: at (-0.353, -0.304, -1.920); force (0.8, -0.7, -0.2)
C9: at (-0.513, -1.178, -2.919); force (0.0, 0.1, -0.3)
F10: at (0.328, -2.218, -2.836); force (-0.3, 0.4, 0.1)
F11: at (-1.748, -1.693, -2.961); force (0.8, 0.0, -0.1)
F12: at (-0.284, -0.554, -4.061); force (-0.3, -0.4, 0.6)
H13: at (0.826, 2.432, 1.936); force (0.0, 0.0, -0.1)
H14: at (2.123, 1.750, 2.938); force (-0.3, -0.1, -0.1)
H15: at (0.452, 1.273, 3.229); force (-0.1, -0.1, 0.1)
H16: at (2.440, 0.274, -0.876); force (-0.1, 0.3, 0.3)
H17: at (3.374, 1.121, 0.358); force (0.2, -0.1, 0.0)
H18: at (1.923, 1.879, -0.329); force (-0.1, 0.0, 0.0)
H19: at (-0.496, 1.191, 0.126); force (0.0, -0.2, -0.1)
H20: at (-1.223, -1.186, 1.927); force (-0.4, -0.5, -0.4)
H21: at (-2.124, 0.339, 1.793); force (0.3, -0.3, 0.1)
H22: at (-2.529, -1.875, -0.126); force (-3.3, 2.5, -2.1)
H23: at (-2.775, -0.014, -0.697); force (52.0, -62.9, 41.4)
H24: at (-0.047, -1.758, -0.479); force (-0.8, -0.5, 0.2)

FC(F)(F)O/C=C/C=N/C1CCC1

F1: at (4.994, 1.913, -0.407); force (0.4, 0.6, 1.8)
C2: at (4.805, 1.543, 0.861); force (2.6, -1.7, -3.1)
F3: at (5.271, 0.300, 0.976); force (0.1, 1.1, 0.7)
F4: at (5.505, 2.334, 1.644); force (-0.3, 0.4, 0.4)
O5: at (3.510, 1.635, 1.227); force (-1.6, -5.4, -6.1)
C6: at (2.625, 0.869, 0.497); force (41.4, -50.0, -70.1)
C7: at (1.330, 0.881, 0.803); force (1.9, -5.1, -6.7)
C8: at (0.381, 0.091, 0.039); force (-1.5, -0.3, -0.3)
N9: at (-0.861, 0.096, 0.324); force (0.0, -0.1, 0.1)
C10: at (-1.726, -0.708, -0.498); force (-0.3, -0.1, -0.1)
C11: at (-2.681, -1.676, 0.233); force (0.5, 0.6, -0.6)
C12: at (-3.769, -1.302, -0.797); force (0.6, -0.2, -0.3)
C13: at (-2.973, -0.008, -1.077); force (0.1, -0.5, -0.7)
H14: at (3.179, 0.114, -0.548); force (-44.8, 59.5, 82.5)
H15: at (0.956, 1.482, 1.620); force (1.2, 0.4, 0.4)
H16: at (0.780, -0.503, -0.792); force (0.4, 0.4, 0.5)
H17: at (-1.176, -1.235, -1.289); force (0.0, 0.2, 0.2)
H18: at (-2.375, -2.715, 0.322); force (-0.1, -0.3, 0.1)
H19: at (-2.915, -1.274, 1.217); force (-0.1, 0.0, 0.3)
H20: at (-4.790, -1.201, -0.441); force (-0.3, 0.0, 0.1)
H21: at (-3.754, -1.973, -1.655); force (-0.1, 0.4, 0.5)
H22: at (-2.916, 0.365, -2.097); force (-0.1, -0.1, 0.2)
H23: at (-3.276, 0.795, -0.407); force (-0.2, 0.2, 0.2)